Computed isomers of C6H8O4 (isolated molecules, 298.15 K, ±0.5 kcal/mol)

{"isomer": "CC(=O)O[C@@H](C=O)/C=C\\O", "relative_enthalpy_kcal_per_mol": 20.8}
{"isomer": "CC(=O)OC/C=C/C(=O)O", "relative_enthalpy_kcal_per_mol": 0.0}
{"isomer": "COC(=O)C/C=C\\C(=O)O", "relative_enthalpy_kcal_per_mol": 2.6}
{"isomer": "O=C[C@@H](O)/C=C/CC(=O)O", "relative_enthalpy_kcal_per_mol": 16.9}
{"isomer": "CC(=O)O/C=C\\CC(=O)O", "relative_enthalpy_kcal_per_mol": 0.5}